**Bond strengths, computed (gas phase, 298.15 K, some bonds left out, ±2 kJ/mol)**

C=CC1CCN(CC)CC1

bond: radicals formed; bond dissociation enthalpy (kJ/mol)
C-C: [CH]=C (vinyl radical) + CCN1CC[CH]CC1; 419
C-N: C=CC1CC[N]CC1 + [CH2]C (ethyl radical); 337
C-C: [CH2]N1CCC(C=C)CC1 + [CH3] (methyl radical); 340
C-H: [CH]=CC1CCN(CC)CC1 + [H] (hydrogen atom); 465
C-H: C=[C]C1CCN(CC)CC1 + [H] (hydrogen atom); 452
C-H: C=C[C]1CCN(CC)CC1 + [H] (hydrogen atom); 351
C-H: C=CC1[CH]CN(CC)CC1 + [H] (hydrogen atom); 421
C-H: C=CC1C[CH]N(CC)CC1 + [H] (hydrogen atom); 385
C-H: C=CC1CCN([CH]C)CC1 + [H] (hydrogen atom); 387
C-H: [CH2]CN1CCC(C=C)CC1 + [H] (hydrogen atom); 422

CNC(Nc1cnc(N=Nc2nccs2)cn1)C1CCNCC1

C-N: [CH3] (methyl radical) + [NH]C(Nc1cnc(N=Nc2nccs2)cn1)C1CCNCC1; 343
C-N: C[NH] + [CH](Nc1cnc(N=Nc2nccs2)cn1)C1CCNCC1; 328
C-N: CN[CH]C1CCNCC1 + [NH]c1cnc(N=Nc2nccs2)cn1; 296
C-N: CNC([NH])C1CCNCC1 + [c]1cnc(N=Nc2nccs2)cn1; 433
C-N: CNC(Nc1cn[c]cn1)C1CCNCC1 + [N]=Nc1nccs1; 286
C-N: CNC(Nc1cnc(N=[N])cn1)C1CCNCC1 + [c]1nccs1; 283
C-C: CN[CH]Nc1cnc(N=Nc2nccs2)cn1 + [CH]1CCNCC1; 339
C-H: [CH2]NC(Nc1cnc(N=Nc2nccs2)cn1)C1CCNCC1 + [H] (hydrogen atom); 392
N-H: C[N]C(Nc1cnc(N=Nc2nccs2)cn1)C1CCNCC1 + [H] (hydrogen atom); 399
C-H: CN[C](Nc1cnc(N=Nc2nccs2)cn1)C1CCNCC1 + [H] (hydrogen atom); 354
N-H: CNC([N]c1cnc(N=Nc2nccs2)cn1)C1CCNCC1 + [H] (hydrogen atom); 389
C-H: CNC(Nc1[c]nc(N=Nc2nccs2)cn1)C1CCNCC1 + [H] (hydrogen atom); 428
C-H: CNC(Nc1cnc(N=Nc2n[c]cs2)cn1)C1CCNCC1 + [H] (hydrogen atom); 477
C-H: CNC(Nc1cnc(N=Nc2nc[c]s2)cn1)C1CCNCC1 + [H] (hydrogen atom); 490
C-H: CNC(Nc1cnc(N=Nc2nccs2)[c]n1)C1CCNCC1 + [H] (hydrogen atom); 454
C-H: CNC(Nc1cnc(N=Nc2nccs2)cn1)[C]1CCNCC1 + [H] (hydrogen atom); 401
C-H: CNC(Nc1cnc(N=Nc2nccs2)cn1)C1[CH]CNCC1 + [H] (hydrogen atom); 417
C-H: CNC(Nc1cnc(N=Nc2nccs2)cn1)C1C[CH]NCC1 + [H] (hydrogen atom); 380
N-H: CNC(Nc1cnc(N=Nc2nccs2)cn1)C1CC[N]CC1 + [H] (hydrogen atom); 397

C=Cc1ccc(F)[nH]1

C-C: [CH]=C (vinyl radical) + Fc1cc[c][nH]1; 527
C-F: C=Cc1cc[c][nH]1 + [F] (fluorine atom); 540
C-H: [CH]=Cc1ccc(F)[nH]1 + [H] (hydrogen atom); 464
C-H: C=[C]c1ccc(F)[nH]1 + [H] (hydrogen atom); 436
C-H: C=Cc1[c]cc(F)[nH]1 + [H] (hydrogen atom); 500
C-H: C=Cc1c[c]c(F)[nH]1 + [H] (hydrogen atom); 508
N-H: C=CC1=CC=C(F)[N]1 + [H] (hydrogen atom); 335

NCCO[N+](=O)[O-]

C-N: [NH2] (amino radical) + [CH2]CO[N+](=O)[O-]; 364
C-C: [CH2]N + [CH2]O[N+](=O)[O-]; 350
C-O: [CH2]CN + [O][N+](=O)[O-]; 352
N-H: [NH]CCO[N+](=O)[O-] + [H] (hydrogen atom); 423
C-H: N[CH]CO[N+](=O)[O-] + [H] (hydrogen atom); 380
N-O: NCC[O] + O=[N+][O-]; 173

COC(=O)C(N)S(C)(=O)=O

C-O: [CH3] (methyl radical) + CS(=O)(=O)C(N)C([O])=O; 380
C-O: C[O] (methoxy radical) + CS(=O)(=O)C(N)[C]=O; 427
C-C: CO[C]=O + CS(=O)(=O)[CH]N; 340
C-N: COC(=O)[CH]S(C)(=O)=O + [NH2] (amino radical); 365
C-S: COC(=O)[CH]N + C[S](=O)=O; 215
C-H: [CH2]OC(=O)C(N)S(C)(=O)=O + [H] (hydrogen atom); 420
C-H: COC(=O)[C](N)S(C)(=O)=O + [H] (hydrogen atom); 343
N-H: COC(=O)C([NH])S(C)(=O)=O + [H] (hydrogen atom); 434
C-H: [CH2]S(=O)(=O)C(N)C(=O)OC + [H] (hydrogen atom); 437

COC1CC1c1ccccc1

C-O: C[O] (methoxy radical) + [CH]1CC1c1ccccc1; 394
C-C: COC1[CH]C1 + [c]1ccccc1 (phenyl radical); 473
C-H: [CH2]OC1CC1c1ccccc1 + [H] (hydrogen atom); 409
C-H: CO[C]1CC1c1ccccc1 + [H] (hydrogen atom); 428
C-H: COC1[CH]C1c1ccccc1 + [H] (hydrogen atom); 456
C-H: COC1C[C]1c1ccccc1 + [H] (hydrogen atom); 413
C-H: COC1CC1c1[c]cccc1 + [H] (hydrogen atom); 472
C-H: COC1CC1c1c[c]ccc1 + [H] (hydrogen atom); 472
C-H: COC1CC1c1cc[c]cc1 + [H] (hydrogen atom); 475